# Geometry and vibrations of C=CCN/C=C/C1CCC1, C9H15N (computed, gas phase, Å, at the energy minimum)

25
C9H15N
H -0.507 0.694 0.154
H -0.828 -2.224 1.090
C 2.287 1.699 -2.655
C -2.756 -1.218 2.548
H 0.840 -1.974 -0.532
C 1.396 1.195 -1.567
C -1.141 -1.177 1.117
H 0.367 1.510 -1.759
C -2.687 -1.105 1.011
C -1.294 -0.725 2.592
H -2.830 -2.258 2.863
H 2.046 1.372 -3.660
H -1.250 0.363 2.657
H -2.994 -0.113 0.677
H -3.509 -0.634 3.071
C -0.304 -0.371 0.191
H 1.692 1.628 -0.603
H -0.619 -1.154 3.329
H 3.955 2.836 -3.260
N 1.412 -0.254 -1.542
H 3.595 2.823 -1.447
C 3.336 2.492 -2.444
C 0.646 -0.909 -0.587
H -3.191 -1.856 0.406
H 2.336 -0.640 -1.650

Frequencies (harmonic, cm-1): 49, 55, 80, 110, 115, 169, 276, 281, 310, 407, 427, 447, 526, 599, 657, 692, 783, 816, 821, 913, 936, 937, 946, 948, 961, 992, 996, 1022, 1036, 1047, 1109, 1170, 1195, 1200, 1220, 1238, 1253, 1255, 1263, 1270, 1281, 1306, 1316, 1336, 1365, 1411, 1463, 1481, 1491, 1508, 1516, 1517, 1698, 1715, 2980, 3041, 3047, 3051, 3055, 3065, 3111, 3114, 3129, 3144, 3152, 3162, 3162, 3238, 3591
Zero-point energy: 140.1 kcal/mol
Entropy at 298.15 K (vibrations below 60 cm^-1 counted as 60): 434.9 J/(mol K)
Rotational constants (GHz): 4.499, 0.422, 0.413